Reaction enthalpies from bond strengths (computed, gas phase, 298.15 K, bond dissociation enthalpies in kJ/mol, ±2 kJ/mol)

CCc1nc(CN)cs1 + Cl (hydrogen chloride) -> CCCl (chloroethane) + NCc1cscn1
Broken: C-C in CCc1nc(CN)cs1 432.4, Cl-H in Cl (hydrogen chloride) 431.1
Formed: C-Cl in CCCl (chloroethane) 354.2, C-H in NCc1cscn1 466.0
ΔH = 863.5 - 820.2 = 43.3 kJ/mol